**Electron affinities of radicals (computed, gas phase, 298.15 K, ±0.03 eV)**

radical: anion; electron affinity (eV)
[CH2]S(=O)(=O)c1ccc(OC(C)=O)nn1: [CH2-]S(=O)(=O)c1ccc(OC(C)=O)nn1; 2.707
[CH2]C(=O)Oc1ccc(S(C)(=O)=O)nn1: [CH2-]C(=O)Oc1ccc(S(C)(=O)=O)nn1; 2.914